# Computed enthalpies of homolysis (gas phase, 298.15 K, ±2 kJ/mol)

## C=CCCC(=O)NC

| bond | radicals formed | enthalpy of homolysis (kJ/mol) |
| --- | --- | --- |
| C-C | [CH2]C=C + [CH2]C(=O)NC | 300.3 |
| C-H | C=C[CH]CC(=O)NC + [H] | 355.0 |
| C-C | [CH2]CC=C + CN[C]=O | 368.7 |
| C-H | [CH2]NC(=O)CCC=C + [H] | 391.8 |
| C-H | C=CC[CH]C(=O)NC + [H] | 395.6 |
| C-N | C=CCCC([NH])=O + [CH3] | 396.6 |
| C-N | C=CCC[C]=O + C[NH] | 403.5 |
| C-C | [CH]=C + [CH2]CC(=O)NC | 420.5 |
| N-H | C=CCCC(=O)[N]C + [H] | 449.6 |
| C-H | C=[C]CCC(=O)NC + [H] | 450.5 |
| C-H | [CH]=CCCC(=O)NC + [H] | 464.3 |

## C=CCNC(=O)CBr

| bond | radicals formed | enthalpy of homolysis (kJ/mol) |
| --- | --- | --- |
| C-Br | [CH2]C(=O)NCC=C + [Br] | 278.7 |
| C-H | C=C[CH]NC(=O)CBr + [H] | 333.1 |
| C-N | [CH2]C=C + [NH]C(=O)CBr | 349.1 |
| C-C | C=CCN[C]=O + [CH2]Br | 362.7 |
| C-C | [CH]=C + [CH2]NC(=O)CBr | 392.5 |
| C-H | C=CCNC(=O)[CH]Br + [H] | 395.3 |
| C-N | C=CC[NH] + O=[C]CBr | 409.9 |
| C-H | C=[C]CNC(=O)CBr + [H] | 457.1 |
| N-H | C=CC[N]C(=O)CBr + [H] | 457.6 |
| C-H | [CH]=CCNC(=O)CBr + [H] | 466.3 |

## C=CCNC(=O)CC#N

| bond | radicals formed | enthalpy of homolysis (kJ/mol) |
| --- | --- | --- |
| C-H | C=C[CH]NC(=O)CC#N + [H] | 334.1 |
| C-C | C=CCN[C]=O + [CH2]C#N | 336.1 |
| C-N | [CH2]C=C + N#CCC([NH])=O | 353.6 |
| C-H | C=CCNC(=O)[CH]C#N + [H] | 383.6 |
| C-C | [CH]=C + [CH2]NC(=O)CC#N | 393.2 |
| C-N | C=CC[NH] + N#CC[C]=O | 423.1 |
| C-H | C=[C]CNC(=O)CC#N + [H] | 458.5 |
| N-H | C=CC[N]C(=O)CC#N + [H] | 462.4 |
| C-H | [CH]=CCNC(=O)CC#N + [H] | 465.4 |
| C-C | [CH2]C(=O)NCC=C + [C]#N | 488.2 |

## C=CCNC(=O)CC=C

| bond | radicals formed | enthalpy of homolysis (kJ/mol) |
| --- | --- | --- |
| C-C | C=CCN[C]=O + [CH2]C=C | 307.0 |
| C-H | C=C[CH]NC(=O)CC=C + [H] | 330.3 |
| C-N | [CH2]C=C + C=CCC([NH])=O | 344.8 |
| C-H | C=C[CH]C(=O)NCC=C + [H] | 352.2 |
| C-C | [CH]=C + [CH2]NC(=O)CC=C | 391.2 |
| C-C | [CH2]C(=O)NCC=C + [CH]=C | 407.9 |
| C-N | C=CC[NH] + C=CC[C]=O | 408.0 |
| C-H | C=[C]CC(=O)NCC=C + [H] | 452.1 |
| N-H | C=CC[N]C(=O)CC=C + [H] | 456.8 |
| C-H | C=[C]CNC(=O)CC=C + [H] | 458.1 |
| C-H | [CH]=CCNC(=O)CC=C + [H] | 464.7 |
| C-H | [CH]=CCC(=O)NCC=C + [H] | 467.5 |

## C=CCNC(=O)CC=O

| bond | radicals formed | enthalpy of homolysis (kJ/mol) |
| --- | --- | --- |
| C-H | C=C[CH]NC(=O)CC=O + [H] | 330.5 |
| C-C | [CH2]C(=O)NCC=C + [CH]=O | 336.4 |
| C-C | C=CCN[C]=O + [CH2]C=O | 338.5 |
| C-N | [CH2]C=C + [NH]C(=O)CC=O | 347.8 |
| C-H | C=CCNC(=O)[CH]C=O + [H] | 376.5 |
| C-H | C=CCNC(=O)C[C]=O + [H] | 377.0 |
| C-C | [CH]=C + [CH2]NC(=O)CC=O | 389.9 |
| C-N | C=CC[NH] + O=[C]CC=O | 415.9 |
| C-H | C=[C]CNC(=O)CC=O + [H] | 458.0 |
| N-H | C=CC[N]C(=O)CC=O + [H] | 462.5 |
| C-H | [CH]=CCNC(=O)CC=O + [H] | 464.7 |

## C=CCNC(=O)CCC

| bond | radicals formed | enthalpy of homolysis (kJ/mol) |
| --- | --- | --- |
| C-H | C=C[CH]NC(=O)CCC + [H] | 331.5 |
| C-N | [CH2]C=C + CCCC([NH])=O | 338.6 |
| C-C | [CH2]C(=O)NCC=C + [CH2]C | 359.4 |
| C-C | C=CCN[C]=O + [CH2]CC | 367.7 |
| C-C | [CH2]CC(=O)NCC=C + [CH3] | 375.4 |
| C-C | [CH]=C + [CH2]NC(=O)CCC | 392.0 |
| C-H | C=CCNC(=O)[CH]CC + [H] | 396.0 |
| C-N | C=CC[NH] + CCC[C]=O | 404.8 |
| C-H | C=CCNC(=O)C[CH]C + [H] | 414.6 |
| C-H | [CH2]CCC(=O)NCC=C + [H] | 425.8 |
| N-H | C=CC[N]C(=O)CCC + [H] | 450.3 |
| C-H | C=[C]CNC(=O)CCC + [H] | 457.5 |
| C-H | [CH]=CCNC(=O)CCC + [H] | 464.4 |